# Enthalpies of isomers (computed, gas phase, 298.15 K)

## C11H9NO2 (±0.2 kcal/mol)

isomer: enthalpy above the lowest of these (kcal/mol)
CC(=O)/C=C(\O)c1ccc(C#N)cc1: 0.0
CC(=O)/C=C(/O)c1ccc(C#N)cc1: 13.6

## C14H24F3N5S (±0.3 kcal/mol)

NN[C@@H]1[C@@H]2NCN(C(F)(F)F)[C@H]2S[C@H]1NC[C@@H]1C[C@@H]2CCC[C@@H]12: 19.2
NN[C@@H]1[C@@H]2NCN(C(F)(F)F)[C@H]2S[C@H]1NC[C@@H]1C[C@H]2CCC[C@H]21: 0.0

## C4H9P (±0.15 kcal/mol)

CC/C=C\P: 0.7
CC/C=C/P: 0.0